## Bond dissociation enthalpy by substituent, computed (gas phase, 298.15 K, machine-learned potential, ±0.02 eV)

substituent	molecule	product	bond dissociation enthalpy (eV)
4-pyridyl	c1cc(CCC2CO2)ccn1	[CH2]c1ccncc1 + [CH2]C1CO1	3.326
carboxy	O=C(O)CCC1CO1	[CH2]C(=O)O + [CH2]C1CO1	3.669
methyl	CCCC1CO1	[CH2]C + [CH2]C1CO1	3.761
H	CCC1CO1	[CH3] + [CH2]C1CO1	3.802
aminomethyl	NCCCC1CO1	[CH2]CN + [CH2]C1CO1	3.831

substituent	molecule	product	bond dissociation enthalpy (eV)
dimethylamino	CN(C)COC(=N)CN(C)C	CN(C)CO[C]=N + [CH2]N(C)C	3.698
2-furyl	CN(C)CC(=N)OCc1ccco1	[CH2]N(C)C + N=[C]OCc1ccco1	3.758
allyl	C=CCCOC(=N)CN(C)C	C=CCCO[C]=N + [CH2]N(C)C	3.768
H	COC(=N)CN(C)C	CO[C]=N + [CH2]N(C)C	3.776
bromo	CN(C)CC(=N)OCBr	[CH2]N(C)C + N=[C]OCBr	3.855

substituent	molecule	product	bond dissociation enthalpy (eV)
phenyl	CC(C)CC(C)c1ccccc1	[CH2]C(C)C + C[CH]c1ccccc1	3.322
azidocarbonyl	CC(C)CC(C)C(=O)N=[N+]=[N-]	[CH2]C(C)C + C[CH]C(=O)N=[N+]=[N-]	3.503
peroxycarboxy	CC(C)CC(C)C(=O)OO	[CH2]C(C)C + C[CH]C(=O)OO	3.597
hydroxy	CC(C)CC(C)O	[CH2]C(C)C + C[CH]O	3.729
benzyl	CC(C)CC(C)Cc1ccccc1	[CH2]C(C)C + C[CH]Cc1ccccc1	3.821